# Reaction energies, computed (isolated molecules, 298.15 K, from a machine-learned potential, ±0.6 kcal/mol)

reaction: type; reaction enthalpy (kcal/mol)
C1CCNNCC1 + ClCl → ClC1CCNNCC1 + Cl: chlorination of a saturated carbon; -30.9
C1CCNNCC1 + ClCl → ClC1CCCNNC1 + Cl: chlorination of a saturated carbon; -33.4